**Computed conformers (isolated molecules, atoms numbered as in the SMILES, hydrogens last, ±0.4 kJ/mol)**

C=C[C@H]1C[C@@H](OC)CN1

conformer: shape, ΔE (kJ/mol)
- 1: C1-C2-C3-C4 120°; C4-C5-O6-C7 -78°, 0.00
- 2: C1-C2-C3-C4 121°; C4-C5-O6-C7 -166°, 0.37
- 3: C1-C2-C3-C4 13°; C4-C5-O6-C7 -73°, 0.49
- 4: C1-C2-C3-C4 -128°; C4-C5-O6-C7 -74°, 0.56
- 5: C1-C2-C3-C4 -131°; C4-C5-O6-C7 -168°, 0.89

C=C[C@H]1C[C@H](OCC)[C@H]2N[C@](Br)(C(C)=O)C[C@@H]21

- 1: C1-C2-C3-C4 122°; C4-C5-O6-C7 175°; C5-O6-C7-C8 -175°; N10-C11-C13-C14 -178°, 0.00
- 2: C1-C2-C3-C4 10°; C4-C5-O6-C7 175°; C5-O6-C7-C8 -175°; N10-C11-C13-C14 -178°, 5.45
- 3: C1-C2-C3-C4 120°; C4-C5-O6-C7 77°; C5-O6-C7-C8 82°; N10-C11-C13-C14 -169°, 6.91
- 4: C1-C2-C3-C4 -120°; C4-C5-O6-C7 165°; C5-O6-C7-C8 -85°; N10-C11-C13-C14 -178°, 7.46
- 5: C1-C2-C3-C4 -118°; C4-C5-O6-C7 92°; C5-O6-C7-C8 -71°; N10-C11-C13-C14 -177°, 8.85

C=C[C@H]1C[C@H](OCC)[C@H]2N[C@@](Br)(C(C)=O)C[C@H]21

- 1: C1-C2-C3-C4 2°; C4-C5-O6-C7 79°; C5-O6-C7-C8 180°; N10-C11-C13-C14 -41°, 0.00
- 2: C1-C2-C3-C4 1°; C4-C5-O6-C7 145°; C5-O6-C7-C8 70°; N10-C11-C13-C14 161°, 0.96
- 3: C1-C2-C3-C4 -147°; C4-C5-O6-C7 81°; C5-O6-C7-C8 180°; N10-C11-C13-C14 161°, 0.99
- 4: C1-C2-C3-C4 124°; C4-C5-O6-C7 146°; C5-O6-C7-C8 69°; N10-C11-C13-C14 161°, 2.70
- 5: C1-C2-C3-C4 120°; C4-C5-O6-C7 71°; C5-O6-C7-C8 176°; N10-C11-C13-C14 161°, 6.76

C=C[C@H]1C[C@H](OC[C@H]2N[C@@](C)([N+](=O)[O-])[C@H](Cl)[C@@H]2[N+](=O)[O-])[C@H]2O[C@H]2C1

- 1: C1-C2-C3-C4 121°; C4-C5-O6-C7 152°; C5-O6-C7-C8 168°; O6-C7-C8-N9 -66°; N9-C10-N12-O13 -50°, 0.00
- 2: C1-C2-C3-C4 108°; C4-C5-O6-C7 73°; C5-O6-C7-C8 172°; O6-C7-C8-N9 -61°; N9-C10-N12-O13 130°, 10.52
- 3: C1-C2-C3-C4 119°; C4-C5-O6-C7 56°; C5-O6-C7-C8 60°; O6-C7-C8-N9 52°; N9-C10-N12-O13 165°, 12.68
- 4: C1-C2-C3-C4 -6°; C4-C5-O6-C7 81°; C5-O6-C7-C8 -174°; O6-C7-C8-N9 -172°; N9-C10-N12-O13 -24°, 15.42
- 5: C1-C2-C3-C4 -126°; C4-C5-O6-C7 155°; C5-O6-C7-C8 -90°; O6-C7-C8-N9 -172°; N9-C10-N12-O13 159°, 17.02

C=C[C@H]1C[C@H](OC[C@@H]2N[C@@](C)([N+](=O)[O-])[C@@H](Cl)[C@@H]2[N+](=O)[O-])[C@H]2O[C@H]2C1

- 1: C1-C2-C3-C4 -126°; C4-C5-O6-C7 159°; C5-O6-C7-C8 173°; O6-C7-C8-N9 67°; N9-C10-N12-O13 40°, 0.00
- 2: C1-C2-C3-C4 119°; C4-C5-O6-C7 78°; C5-O6-C7-C8 174°; O6-C7-C8-N9 -64°; N9-C10-N12-O13 -163°, 11.54
- 3: C1-C2-C3-C4 119°; C4-C5-O6-C7 152°; C5-O6-C7-C8 173°; O6-C7-C8-N9 -56°; N9-C10-N12-O13 49°, 13.25
- 4: C1-C2-C3-C4 -124°; C4-C5-O6-C7 161°; C5-O6-C7-C8 -174°; O6-C7-C8-N9 -54°; N9-C10-N12-O13 -131°, 15.65
- 5: C1-C2-C3-C4 -122°; C4-C5-O6-C7 -62°; C5-O6-C7-C8 175°; O6-C7-C8-N9 59°; N9-C10-N12-O13 52°, 16.87

C=C[C@H]1C[C@H]2O[C@H]2[C@@H](OC[C@@H]2N[C@](C)([N+](=O)[O-])[C@H](Cl)[C@@H]2[N+](=O)[O-])C1

- 1: C1-C2-C3-C4 1°; C7-C8-O9-C10 -73°; C8-O9-C10-C11 149°; O9-C10-C11-N12 -66°; N12-C13-N15-O16 -177°, 0.00
- 2: C1-C2-C3-C4 -118°; C7-C8-O9-C10 59°; C8-O9-C10-C11 166°; O9-C10-C11-N12 -57°; N12-C13-N15-O16 -176°, 1.76
- 3: C1-C2-C3-C4 -123°; C7-C8-O9-C10 53°; C8-O9-C10-C11 172°; O9-C10-C11-N12 49°; N12-C13-N15-O16 6°; hydrogen bond N12-H···O9 2.19 Å; hydrogen bond N12-H···O16 2.00 Å, 7.07
- 4: C1-C2-C3-C4 -121°; C7-C8-O9-C10 62°; C8-O9-C10-C11 -168°; O9-C10-C11-N12 177°; N12-C13-N15-O16 161°; hydrogen bond N12-H···O17 2.07 Å, 8.14
- 5: C1-C2-C3-C4 0°; C7-C8-O9-C10 57°; C8-O9-C10-C11 174°; O9-C10-C11-N12 -62°; N12-C13-N15-O16 174°, 9.18